Distorted molecules: calculated positions (nm) and forces (kJ/mol/nm, ±9); atoms in the order of the SMILES, hydrogens last

# C[S@@](=O)[C@H]1CC[C@H](c2cccs2)C1=O

Energy above the relaxed shape: 240.6 kJ/mol

26
positions, forces
C -0.3456 -0.1515 0.0044 -36 37 -58
S -0.2936 -0.0231 -0.1092 -174 76 229
O -0.2841 0.1029 -0.0312 -32 -40 -105
C -0.1216 -0.0780 -0.1362 398 -553 881
C -0.0530 0.0208 -0.2319 132 96 36
C 0.0793 0.0584 -0.1635 -37 -118 -120
C 0.0464 0.0539 -0.0140 -196 -662 552
C 0.1600 0.0561 0.0818 134 39 92
C 0.1694 0.1277 0.1978 -16 15 -21
C 0.2899 0.1028 0.2691 0 5 -16
C 0.3699 0.0122 0.2057 -54 16 -35
S 0.2992 -0.0428 0.0598 1 -10 -2
C -0.0426 -0.0694 -0.0057 -469 -4723 5077
O -0.0510 -0.1724 0.1118 440 5817 -6664
H -0.4482 -0.1273 0.0311 -14 13 -17
H -0.3417 -0.2477 -0.0464 4 -5 -7
H -0.2813 -0.1514 0.0920 87 -3 9
H -0.1255 -0.1809 -0.1720 -51 27 0
H -0.1145 0.1103 -0.2424 -16 -16 20
H -0.0386 -0.0218 -0.3309 -16 -28 31
H 0.1165 0.1556 -0.1948 -15 12 60
H 0.1563 -0.0157 -0.1860 -13 10 17
H -0.0216 0.1370 0.0089 -63 7 25
H 0.0920 0.1954 0.2308 -1 -4 7
H 0.3160 0.1501 0.3625 -1 -3 8
H 0.4663 -0.0246 0.2361 12 -6 4

Bond to hydrogen, length, relaxed length, force on H away from its neighbour:
C1–H15 0.1087 0.1087 12
C1–H16 0.1089 0.1089 8
C1–H17 0.1087 0.1087 59
C4–H18 0.1090 0.1090 -24
C5–H19 0.1091 0.1091 -6
C5–H20 0.1087 0.1087 -19
C6–H21 0.1087 0.1087 -12
C6–H22 0.1092 0.1092 -19
C7–H23 0.1098 0.1098 50
C9–H24 0.1080 0.1080 0
C10–H25 0.1079 0.1079 5
C11–H26 0.1076 0.1076 14

# C/C=C\COS(C)(=O)=O

Energy above the relaxed shape: 728.1 kJ/mol

19
positions, forces
C 0.0109 -0.1779 0.2461 7925 -729 -1114
C -0.0967 -0.1831 0.1584 4106 -11312 11482
C -0.1288 -0.1158 0.0741 -8459 18213 -16478
C -0.0704 0.0366 0.0438 3695 -120 3746
O 0.0007 0.0277 -0.0846 -3121 630 -518
S 0.0343 0.1747 -0.1242 9889 417 -1899
C 0.0989 0.1428 -0.2986 -12168 -1789 3294
O -0.0461 0.2877 -0.1352 -3364 1003 719
O 0.1623 0.1964 -0.0469 -3007 -179 -1070
H -0.0111 -0.1766 0.3446 -819 -125 3046
H 0.0948 -0.0976 0.2294 -2162 -670 130
H 0.0930 -0.2657 0.2289 -2324 1155 482
H -0.1582 -0.2656 0.1502 -918 -2363 1212
H -0.2344 -0.1075 0.0205 2275 -1356 762
H 0.0305 0.0549 0.1140 -2694 -623 -1150
H -0.1192 0.1460 0.0645 0 -2988 -963
H 0.1412 0.2133 -0.3382 4418 7567 -3563
H 0.0045 0.1096 -0.3571 1482 726 680
H 0.1452 0.0658 -0.2804 5247 -7458 1201

Bond to hydrogen, length, relaxed length, force on H away from its neighbour:
C1–H10 0.1009 0.1091 3149
C1–H11 0.1173 0.1085 -2023
C1–H12 0.1214 0.1090 -2475
C2–H13 0.1032 0.1084 2339
C3–H14 0.1187 0.1083 -2463
C4–H15 0.1243 0.1087 -2929
C4–H16 0.1216 0.1090 -2853
C7–H17 0.0913 0.1087 9440
C7–H18 0.1159 0.1085 -1758
C7–H19 0.0917 0.1085 9153